**Calculated geometry and vibrations (isolated molecules, Å, at the energy minimum)**

CSc1cccc(S(=O)(=O)NCS(C)(=O)=O)c1, C9H13NO4S3

30
CSc1cccc(S(=O)(=O)NCS(C)(=O)=O)c1
O -0.810 0.186 1.598
N -0.284 -1.834 0.273
H -1.354 -1.984 -1.532
H 0.079 1.697 -0.135
S 0.268 -0.714 1.325
H -0.281 4.765 -1.965
H -0.661 3.038 -1.865
O -2.320 -3.940 0.345
C 2.782 -0.295 0.372
C -1.475 -1.642 -0.503
C 1.096 1.351 -0.236
H -0.181 3.943 -0.400
C 2.041 2.053 -0.982
H 3.053 -1.188 0.915
H -1.770 -0.596 -0.497
H 4.090 2.114 -1.625
C 1.482 0.186 0.422
S 1.701 3.538 -1.853
H -3.584 -0.881 1.506
O 0.927 -1.445 2.355
H -2.421 -1.965 2.330
H 4.738 0.063 -0.430
O -3.929 -2.430 -0.812
C -0.028 3.830 -1.471
C 3.717 0.413 -0.377
C 3.353 1.569 -1.049
H -4.096 -2.514 2.033
C -3.272 -1.909 1.659
H -0.015 -2.783 0.491
S -2.847 -2.626 0.106

Frequencies (harmonic, cm-1): 14, 17, 35, 53, 61, 89, 118, 163, 183, 189, 201, 228, 253, 270, 288, 306, 323, 338, 349, 356, 393, 435, 457, 462, 487, 517, 561, 584, 610, 680, 695, 695, 748, 766, 801, 808, 866, 895, 927, 947, 972, 976, 989, 1000, 1003, 1011, 1105, 1119, 1144, 1153, 1180, 1190, 1198, 1228, 1299, 1322, 1341, 1360, 1361, 1374, 1394, 1440, 1444, 1453, 1459, 1469, 1478, 1491, 1503, 1615, 1629, 3047, 3066, 3066, 3138, 3152, 3152, 3172, 3183, 3186, 3202, 3219, 3226, 3588
Zero-point energy: 587.8 kJ/mol
Entropy at 298.15 K (vibrations below 60 cm^-1 counted as 60): 577.3 J/(mol K)
Rotational constants (GHz): 0.623, 0.184, 0.161

COC(=O)[C@H](O)/C=C/B(O)O, C5H9BO5

20
COC(=O)[C@H](O)/C=C/B(O)O
O 0.994 -3.964 0.995
H -1.330 1.266 1.340
C 0.347 -1.476 1.043
O 1.094 2.439 -0.187
H -1.177 -0.701 -0.185
H 0.434 2.181 -2.725
H 1.073 -1.205 1.804
H -0.710 -4.166 -0.641
C -0.426 -0.495 0.570
C -0.335 0.940 1.021
O -0.723 -3.235 -0.411
B 0.211 -2.941 0.536
H -1.315 2.444 -2.981
H 1.625 -3.684 1.658
O 0.580 1.130 2.062
H -0.354 3.606 -2.022
C 0.063 1.813 -0.158
H 1.277 1.696 1.707
C -0.487 2.562 -2.293
O -0.840 1.792 -1.133

Frequencies (harmonic, cm-1): 34, 51, 59, 124, 131, 146, 165, 207, 239, 300, 368, 395, 414, 438, 496, 516, 564, 620, 644, 692, 778, 850, 856, 940, 977, 1016, 1029, 1036, 1038, 1165, 1186, 1220, 1230, 1246, 1306, 1330, 1349, 1387, 1427, 1444, 1484, 1498, 1508, 1689, 1789, 3020, 3071, 3148, 3156, 3171, 3189, 3741, 3863, 3896
Zero-point energy: 404.6 kJ/mol
Entropy at 298.15 K (vibrations below 60 cm^-1 counted as 60): 461.2 J/(mol K)
Rotational constants (GHz): 1.877, 0.512, 0.436

O=CN(CBr)CC(F)(F)F, C4H5BrF3NO

15
O=CN(CBr)CC(F)(F)F
H 0.051 -0.830 -1.604
C 1.767 -0.039 -0.650
H 0.035 0.940 -1.403
C 0.281 -0.009 -0.928
H 0.004 1.608 1.205
F 2.449 0.125 -1.785
H -1.826 -1.338 1.342
C -1.171 -1.368 0.461
F 2.149 -1.187 -0.098
O -1.053 -2.334 -0.250
N -0.493 -0.182 0.277
C -0.839 0.948 1.054
H -1.270 0.641 2.000
Br -2.217 2.077 0.193
F 2.132 0.947 0.186

Frequencies (harmonic, cm-1): 39, 50, 69, 113, 158, 253, 273, 311, 366, 414, 465, 538, 552, 609, 668, 692, 852, 907, 932, 973, 1026, 1143, 1178, 1212, 1266, 1297, 1312, 1353, 1421, 1440, 1449, 1476, 1501, 1779, 3012, 3079, 3130, 3150, 3209
Zero-point energy: 261.2 kJ/mol
Entropy at 298.15 K (vibrations below 60 cm^-1 counted as 60): 430.6 J/(mol K)
Rotational constants (GHz): 1.412, 0.499, 0.412

C=C/C=C/C=C/C(C)(C)C, C10H16

26
C=C/C=C/C=C/C(C)(C)C
H 2.268 -2.166 0.577
H -0.644 5.455 0.759
C -0.058 0.451 0.088
C 0.131 -2.090 0.189
C -0.150 4.151 -0.826
C -0.902 -2.951 -0.544
H 0.480 -1.399 2.219
C -0.222 2.907 -0.089
C -0.244 -1.996 1.663
H 0.442 -0.762 -1.533
H -0.265 -2.994 2.102
C 0.182 -0.742 -0.477
H -0.650 -3.045 -1.601
H 1.492 -3.754 0.473
C -0.383 5.354 -0.286
H -1.896 -2.512 -0.469
H 1.801 -2.821 -0.995
C 1.509 -2.747 0.053
C 0.015 1.701 -0.639
H -0.933 -3.954 -0.114
H -0.321 6.257 -0.875
H -1.230 -1.550 1.792
H 0.276 1.646 -1.692
H -0.484 2.968 0.963
H -0.322 0.514 1.137
H 0.108 4.078 -1.877

Frequencies (harmonic, cm-1): 45, 80, 96, 122, 211, 216, 237, 264, 286, 290, 311, 331, 352, 392, 455, 476, 517, 580, 659, 780, 840, 894, 915, 941, 946, 955, 956, 962, 971, 1002, 1037, 1050, 1051, 1157, 1179, 1230, 1243, 1265, 1310, 1317, 1324, 1332, 1345, 1397, 1401, 1426, 1457, 1486, 1491, 1494, 1510, 1510, 1526, 1631, 1682, 1695, 3024, 3026, 3031, 3100, 3102, 3108, 3108, 3111, 3111, 3114, 3139, 3142, 3148, 3156, 3164, 3244
Zero-point energy: 606.8 kJ/mol
Entropy at 298.15 K (vibrations below 60 cm^-1 counted as 60): 445.6 J/(mol K)
Rotational constants (GHz): 3.955, 0.415, 0.409

FC(F)(F)Oc1cccc(CC[C@H]2CC[C@H]3CO[C@@H]3C2)c1, C16H19F3O2

40
FC(F)(F)Oc1cccc(CC[C@H]2CC[C@H]3CO[C@@H]3C2)c1
H 1.893 4.900 -0.024
F -4.175 -1.363 2.111
H -0.752 -3.719 3.018
C 1.623 2.717 0.199
H -2.120 -0.519 0.548
H -0.767 1.684 -2.048
C -1.549 -1.432 0.639
C -0.879 -1.268 -1.788
C 2.266 1.031 -1.457
O -0.017 4.011 -0.039
H 3.462 2.778 -0.942
H 2.936 0.174 -1.535
C -3.428 -1.791 3.131
H 0.419 -0.178 -3.115
C 1.308 4.176 0.550
O -2.123 -1.501 2.973
H 1.244 -1.360 -2.112
C -0.149 -3.148 -0.281
H 1.253 4.470 1.595
C 2.829 2.053 -0.429
C 0.524 2.913 -0.815
H -1.680 -0.527 -1.806
H 2.242 1.489 -2.449
H 1.223 2.098 1.004
C -1.493 -2.081 1.863
H 0.891 0.068 -0.127
C -0.775 -3.249 2.046
C -0.226 1.640 -1.100
H 0.464 -4.698 1.068
F -3.650 -3.101 3.249
H 3.447 1.550 0.315
C 0.848 0.509 -1.128
H 0.936 3.329 -1.744
C 0.461 -0.596 -2.105
C -0.871 -1.966 -0.454
F -3.843 -1.194 4.232
H -0.950 1.452 -0.306
H -1.103 -1.994 -2.571
H 0.378 -3.576 -1.124
C -0.099 -3.783 0.953

Frequencies (harmonic, cm-1): 13, 21, 24, 46, 65, 88, 96, 133, 160, 202, 226, 255, 263, 280, 302, 345, 361, 379, 396, 440, 446, 474, 489, 500, 519, 530, 539, 613, 634, 642, 696, 700, 715, 758, 791, 810, 813, 852, 874, 883, 903, 920, 927, 936, 955, 958, 974, 989, 995, 1020, 1024, 1042, 1051, 1091, 1102, 1114, 1121, 1144, 1153, 1174, 1176, 1182, 1189, 1203, 1209, 1226, 1248, 1260, 1272, 1278, 1282, 1304, 1305, 1309, 1314, 1322, 1333, 1339, 1356, 1365, 1373, 1384, 1399, 1413, 1443, 1478, 1484, 1492, 1497, 1501, 1510, 1523, 1526, 1639, 1657, 2976, 3015, 3020, 3024, 3032, 3036, 3044, 3046, 3055, 3062, 3076, 3092, 3092, 3099, 3124, 3175, 3198, 3200, 3218
Zero-point energy: 863.3 kJ/mol
Entropy at 298.15 K (vibrations below 60 cm^-1 counted as 60): 580.5 J/(mol K)
Rotational constants (GHz): 0.452, 0.159, 0.133